# Conformers, calculated (gas phase, atoms numbered as in the SMILES, hydrogens last, ±0.1 kcal/mol)

## N#C[C@H]1[C@H](C[C@H](O)OC(F)(F)F)C[C@@H]2NCSCC[C@H]12

| conformer | shape | relative energy (kcal/mol) |
| --- | --- | --- |
| 1 | C3-C4-C5-C6 -176°; C4-C5-C6-O7 -58°; C5-C6-O7-H26 175°; C5-C6-O8-C9 -151°; C6-O8-C9-F10 -52° | 0.00 |
| 2 | C3-C4-C5-C6 82°; C4-C5-C6-O7 -175°; C5-C6-O7-H26 173°; C5-C6-O8-C9 -152°; C6-O8-C9-F10 68° | 0.14 |
| 3 | C3-C4-C5-C6 -76°; C4-C5-C6-O7 -177°; C5-C6-O7-H26 173°; C5-C6-O8-C9 -154°; C6-O8-C9-F10 -51° | 1.21 |
| 4 | C3-C4-C5-C6 -175°; C4-C5-C6-O7 -59°; C5-C6-O7-H26 175°; C5-C6-O8-C9 -151°; C6-O8-C9-F10 -52° | 2.43 |
| 5 | C3-C4-C5-C6 84°; C4-C5-C6-O7 -174°; C5-C6-O7-H26 174°; C5-C6-O8-C9 -151°; C6-O8-C9-F10 -171° | 2.43 |

## N#C[C@H]1[C@H](C[C@@H](O)OC(F)(F)F)C[C@H]2NCSCC[C@H]12

| conformer | shape | relative energy (kcal/mol) |
| --- | --- | --- |
| 1 | C3-C4-C5-C6 62°; C4-C5-C6-O7 60°; C5-C6-O7-H26 -163°; C5-C6-O8-C9 150°; C6-O8-C9-F10 -69° | 0.00 |
| 2 | C3-C4-C5-C6 176°; C4-C5-C6-O7 176°; C5-C6-O7-H26 -174°; C5-C6-O8-C9 148°; C6-O8-C9-F10 -68° | 0.32 |
| 3 | C3-C4-C5-C6 -177°; C4-C5-C6-O7 178°; C5-C6-O7-H26 51°; C5-C6-O8-C9 149°; C6-O8-C9-F10 56° | 1.49 |
| 4 | C3-C4-C5-C6 -46°; C4-C5-C6-O7 -173°; C5-C6-O7-H26 -169°; C5-C6-O8-C9 156°; C6-O8-C9-F10 52° | 1.51 |
| 5 | C3-C4-C5-C6 63°; C4-C5-C6-O7 61°; C5-C6-O7-H26 -163°; C5-C6-O8-C9 151°; C6-O8-C9-F10 172° | 2.44 |